One bond to hydrogen stretched or pressed: computed positions (Å) and forces (eV/Å, ±0.009); atoms in the order of the SMILES, hydrogens last

molecule	bond	relaxed length (Å)	length (Å)	force on H, away from its neighbour (eV/Å)	energy above the relaxed shape (eV)
Fc1ccc(/C=C/C=C\S)cc1	C4–H14	1.080	1.189	-2.796	0.167
O[C@@H](CF)OC(F)(F)F	C2–H11	1.089	0.958	6.392	0.365
COC(=O)[C@@H]1CC[C@H]1C(=O)O	C1–H13	1.086	1.304	-4.033	0.539

## Fc1ccc(/C=C/C=C\S)cc1

atom	x (Å)	y (Å)	z (Å)	Fx (eV/Å)	Fy (eV/Å)	Fz (eV/Å)
F1	-1.011	0.469	4.844	0.003	0.002	-0.023
C2	-0.748	0.163	3.563	0.006	-0.037	-0.005
C3	-0.423	1.186	2.686	0.019	0.120	-0.034
C4	-0.150	0.869	1.365	0.619	1.876	-1.625
C5	-0.199	-0.456	0.912	0.039	0.090	-0.090
C6	0.084	-0.836	-0.471	-0.004	-0.035	0.012
C7	0.316	-0.003	-1.501	0.007	0.017	-0.045
C8	0.607	-0.468	-2.838	-0.005	0.011	0.040
C9	0.801	0.326	-3.905	-0.001	-0.011	-0.010
S10	0.661	2.074	-3.843	0.007	0.011	-0.005
C11	-0.526	-1.456	1.835	0.006	0.048	0.013
C12	-0.803	-1.157	3.163	-0.005	0.022	0.008
H13	-0.383	2.204	3.044	-0.006	-0.020	0.000
H14	0.138	1.745	0.615	-0.675	-2.049	1.778
H15	0.098	-1.904	-0.667	-0.001	0.007	0.001
H16	0.294	1.070	-1.344	0.000	-0.014	-0.012
H17	0.677	-1.538	-2.989	-0.001	-0.012	-0.006
H18	1.022	-0.098	-4.872	-0.003	0.003	-0.008
H19	1.193	2.301	-5.046	-0.004	-0.002	0.007
H20	-0.564	-2.484	1.503	0.000	-0.019	-0.007
H21	-1.057	-1.926	3.877	-0.004	-0.007	0.006

## O[C@@H](CF)OC(F)(F)F

atom	x (Å)	y (Å)	z (Å)	Fx (eV/Å)	Fy (eV/Å)	Fz (eV/Å)
O1	1.011	-0.100	-1.360	0.103	-0.007	0.002
C2	0.097	-0.390	-0.370	5.324	1.122	2.708
C3	0.524	-1.570	0.471	0.101	0.028	0.048
F4	1.829	-1.362	0.881	-0.001	-0.014	0.010
O5	-0.059	0.711	0.543	0.043	0.075	0.083
C6	-0.961	1.641	0.190	0.011	-0.027	0.027
F7	-2.203	1.135	0.141	0.021	-0.010	-0.016
F8	-0.942	2.598	1.098	-0.007	-0.001	-0.005
F9	-0.722	2.178	-1.003	-0.005	0.004	-0.011
H10	1.885	-0.099	-0.956	0.031	0.010	-0.014
H11	-0.742	-0.570	-0.796	-5.613	-1.162	-2.828
H12	-0.104	-1.671	1.351	-0.001	-0.009	0.002
H13	0.501	-2.475	-0.132	-0.006	-0.009	-0.006

## COC(=O)[C@@H]1CC[C@H]1C(=O)O

atom	x (Å)	y (Å)	z (Å)	Fx (eV/Å)	Fy (eV/Å)	Fz (eV/Å)
C1	0.260	-0.305	-3.386	0.959	-3.340	-0.143
O2	-0.439	-0.128	-2.142	0.104	-0.108	-0.283
C3	0.280	-0.383	-1.056	0.145	-0.022	0.086
O4	1.445	-0.726	-1.086	-0.075	0.022	0.019
C5	-0.479	-0.219	0.220	-0.021	-0.029	0.007
C6	-1.485	0.926	0.454	0.006	0.011	0.014
C7	-0.937	1.030	1.900	0.027	-0.029	-0.037
C8	0.336	0.315	1.420	-0.016	0.012	0.008
C9	1.023	-0.698	2.295	0.005	-0.027	-0.006
O10	0.796	-0.845	3.464	-0.007	0.004	0.008
O11	1.923	-1.462	1.651	0.001	0.017	-0.027
H12	-0.459	-0.061	-4.157	0.012	-0.176	-0.012
H13	0.665	-1.539	-3.500	-1.226	3.829	0.320
H14	1.117	0.361	-3.428	0.093	-0.197	0.014
H15	-0.930	-1.184	0.468	0.008	0.020	-0.005
H16	-1.224	1.800	-0.138	0.001	0.001	-0.006
H17	-2.538	0.699	0.318	-0.010	-0.004	-0.003
H18	-0.821	2.019	2.329	0.000	0.026	0.007
H19	-1.486	0.395	2.592	-0.008	-0.010	0.012
H20	1.081	1.027	1.057	0.000	0.009	-0.003
H21	1.939	-1.227	0.705	0.000	-0.008	0.027